Computed heats of reaction (isolated molecules, 298.15 K, ±4 kJ/mol)

| reaction | type | heat of reaction (kJ/mol) |
| --- | --- | --- |
| C#CCNS(=O)(=O)c1cccc(Br)c1 + O[N+](=O)[O-] (nitric acid) ⇌ C#CCNS(=O)(=O)c1cc(Br)cc([N+](=O)[O-])c1 + O (water) | nitration of the aromatic ring with nitric acid | -114.8 |
| C#CCNS(=O)(=O)c1cccc(Br)c1 + [H][H] (hydrogen) ⇌ C=CCNS(=O)(=O)c1cccc(Br)c1 | hydrogenation of the C#C bond to C=C | -177.0 |
| C#CCNS(=O)(=O)c1cccc(Br)c1 + ClCl (chlorine) ⇌ C#CC(Cl)NS(=O)(=O)c1cccc(Br)c1 + Cl (hydrogen chloride) | chlorination of a saturated carbon | -112.4 |
| C#CCNS(=O)(=O)c1cccc(Br)c1 + C (methane) ⇌ C#CC (propyne) + CNS(=O)(=O)c1cccc(Br)c1 | exchange of groups with methane | 4.0 |
| C#CCNS(=O)(=O)c1cccc(Br)c1 + ClCl (chlorine) ⇌ C#CCNS(=O)(=O)c1cc(Cl)cc(Br)c1 + Cl (hydrogen chloride) | chlorination of the aromatic ring | -117.3 |
| C#CCNS(=O)(=O)c1cccc(Br)c1 + C (methane) ⇌ C#C (acetylene) + CCNS(=O)(=O)c1cccc(Br)c1 | exchange of groups with methane | 16.7 |
| C#CCNS(=O)(=O)c1cccc(Br)c1 + Cl (hydrogen chloride) ⇌ C#CCNS(=O)(=O)c1cccc(Cl)c1 + Br (hydrogen bromide) | exchange of bromine for chlorine | 4.4 |
| C#CCNS(=O)(=O)c1cccc(Br)c1 + O[N+](=O)[O-] (nitric acid) ⇌ C#CCNS(=O)(=O)c1cc(Br)ccc1[N+](=O)[O-] + O (water) | nitration of the aromatic ring with nitric acid | -101.3 |
| C#CCNS(=O)(=O)c1cccc(C#C)c1 + ClCl (chlorine) ⇌ C#CCNS(=O)(=O)c1cccc(C#C)c1Cl + Cl (hydrogen chloride) | chlorination of the aromatic ring | -109.7 |
| C#CCNS(=O)(=O)c1cccc(C#C)c1 + ClCl (chlorine) ⇌ C#Cc1cccc(S(=O)(=O)NC(Cl)C#C)c1 + Cl (hydrogen chloride) | chlorination of a saturated carbon | -112.6 |
| C#CCNS(=O)(=O)c1cccc(C#C)c1 + C (methane) ⇌ C#CC (propyne) + C#Cc1cccc(S(=O)(=O)NC)c1 | exchange of groups with methane | 3.8 |
| C#CCNS(=O)(=O)c1cccc(C#C)c1 + O[N+](=O)[O-] (nitric acid) ⇌ C#CCNS(=O)(=O)c1cc(C#C)ccc1[N+](=O)[O-] + O (water) | nitration of the aromatic ring with nitric acid | -102.4 |
| C#CCNS(=O)(=O)c1cccc(C#C)c1 + O[N+](=O)[O-] (nitric acid) ⇌ C#CCNS(=O)(=O)c1cccc(C#C)c1[N+](=O)[O-] + O (water) | nitration of the aromatic ring with nitric acid | -94.2 |
| C#CCNS(=O)(=O)c1cccc(C#C)c1 + [H][H] (hydrogen) ⇌ C#CCNS(=O)(=O)c1cccc(C=C)c1 | hydrogenation of the C#C bond to C=C | -173.4 |
| C#CCNS(=O)(=O)c1cccc(C#C)c1 + [H][H] (hydrogen) ⇌ C#Cc1cccc(S(=O)(=O)NCC=C)c1 | hydrogenation of the C#C bond to C=C | -177.3 |
| C#CCNS(=O)(=O)c1cccc(C#C)c1 + C (methane) ⇌ C#C (acetylene) + C#Cc1cccc(S(=O)(=O)NCC)c1 | exchange of groups with methane | 16.8 |
| C#CCNS(=O)(=O)c1cccc(C#N)c1 + ClCl (chlorine) ⇌ C#CC(Cl)NS(=O)(=O)c1cccc(C#N)c1 + Cl (hydrogen chloride) | chlorination of a saturated carbon | -117.3 |
| C#CCNS(=O)(=O)c1cccc(C#N)c1 + ClCl (chlorine) ⇌ C#CCNS(=O)(=O)c1cc(Cl)cc(C#N)c1 + Cl (hydrogen chloride) | chlorination of the aromatic ring | -120.7 |
| C#CCNS(=O)(=O)c1cccc(C#N)c1 + ClCl (chlorine) ⇌ C#CCNS(=O)(=O)c1cccc(C#N)c1Cl + Cl (hydrogen chloride) | chlorination of the aromatic ring | -112.5 |
| C#CCNS(=O)(=O)c1cccc(C#N)c1 + O[N+](=O)[O-] (nitric acid) ⇌ C#CCNS(=O)(=O)c1cc(C#N)cc([N+](=O)[O-])c1 + O (water) | nitration of the aromatic ring with nitric acid | -115.8 |
| C#CCNS(=O)(=O)c1cccc(C#N)c1 + C (methane) ⇌ C#CCNS(=O)(=O)c1cccc(C)c1 + C#N (hydrogen cyanide) | exchange of groups with methane | 22.8 |
| C#CCNS(=O)(=O)c1cccc(C#N)c1 + O (water) ⇌ C#CCNS(=O)(=O)c1cccc(C(N)=O)c1 | addition of water to the C≡N bond | -87.2 |
| C#CCNS(=O)(=O)c1cccc(C#N)c1 + [H][H] (hydrogen) ⇌ C=CCNS(=O)(=O)c1cccc(C#N)c1 | hydrogenation of the C#C bond to C=C | -182.4 |
| C#CCNS(=O)(=O)c1cccc(C#N)c1 + C (methane) ⇌ C#C (acetylene) + CCNS(=O)(=O)c1cccc(C#N)c1 | exchange of groups with methane | 11.3 |
| C#CCNS(=O)(=O)c1cccc(C(=O)O)c1 ⇌ C#CCNS(=O)(=O)c1ccccc1 + O=C=O (carbon dioxide) | loss of carbon dioxide | -19.5 |
| C#CCNS(=O)(=O)c1cccc(C(=O)O)c1 + CN (methylamine) ⇌ C#CCNS(=O)(=O)c1cccc(C(=O)NC)c1 + O (water) | condensation of the acid with methylamine | -23.2 |
| C#CCNS(=O)(=O)c1cccc(C(=O)O)c1 + O[N+](=O)[O-] (nitric acid) ⇌ C#CCNS(=O)(=O)c1cccc(C(=O)O)c1[N+](=O)[O-] + O (water) | nitration of the aromatic ring with nitric acid | -81.4 |
| C#CCNS(=O)(=O)c1cccc(C(=O)O)c1 + ClCl (chlorine) ⇌ C#CCNS(=O)(=O)c1ccc(Cl)c(C(=O)O)c1 + Cl (hydrogen chloride) | chlorination of the aromatic ring | -99.1 |
| C#CCNS(=O)(=O)c1cccc(C(=O)O)c1 + ClCl (chlorine) ⇌ C#CCNS(=O)(=O)c1cc(C(=O)O)ccc1Cl + Cl (hydrogen chloride) | chlorination of the aromatic ring | -106.0 |
| C#CCNS(=O)(=O)c1cccc(C(=O)O)c1 + CO (methanol) ⇌ C#CCNS(=O)(=O)c1cccc(C(=O)OC)c1 + O (water) | esterification with methanol | -21.8 |
| C#CCNS(=O)(=O)c1cccc(C(=O)O)c1 + [H][H] (hydrogen) ⇌ C=CCNS(=O)(=O)c1cccc(C(=O)O)c1 | hydrogenation of the C#C bond to C=C | -176.5 |
| C#CCNS(=O)(=O)c1cccc(C(=O)O)c1 + O[N+](=O)[O-] (nitric acid) ⇌ C#CCNS(=O)(=O)c1ccc([N+](=O)[O-])c(C(=O)O)c1 + O (water) | nitration of the aromatic ring with nitric acid | -86.7 |
| C#CCNS(=O)(=O)c1cccc(C(=O)OC)c1 + C (methane) ⇌ C#C (acetylene) + CCNS(=O)(=O)c1cccc(C(=O)OC)c1 | exchange of groups with methane | 17.1 |
| C#CCNS(=O)(=O)c1cccc(C(=O)OC)c1 + C (methane) ⇌ C#CCNS(=O)(=O)c1cccc(C)c1 + COC=O (methyl formate) | exchange of groups with methane | 37.9 |
| C#CCNS(=O)(=O)c1cccc(C(=O)OC)c1 + ClCl (chlorine) ⇌ C#CCNS(=O)(=O)c1cccc(C(=O)OCCl)c1 + Cl (hydrogen chloride) | chlorination of a saturated carbon | -109.9 |
| C#CCNS(=O)(=O)c1cccc(C(=O)OC)c1 + ClCl (chlorine) ⇌ C#CCNS(=O)(=O)c1cc(Cl)cc(C(=O)OC)c1 + Cl (hydrogen chloride) | chlorination of the aromatic ring | -116.3 |
| C#CCNS(=O)(=O)c1cccc(C(=O)OC)c1 + O[N+](=O)[O-] (nitric acid) ⇌ C#CCNS(=O)(=O)c1cccc(C(=O)OC)c1[N+](=O)[O-] + O (water) | nitration of the aromatic ring with nitric acid | -79.8 |
| C#CCNS(=O)(=O)c1cccc(C(=O)OC)c1 + [H][H] (hydrogen) ⇌ C=CCNS(=O)(=O)c1cccc(C(=O)OC)c1 | hydrogenation of the C#C bond to C=C | -175.5 |
| C#CCNS(=O)(=O)c1cccc(C(=O)OC)c1 + O[N+](=O)[O-] (nitric acid) ⇌ C#CCNS(=O)(=O)c1ccc([N+](=O)[O-])c(C(=O)OC)c1 + O (water) | nitration of the aromatic ring with nitric acid | -86.6 |
| C#CCNS(=O)(=O)c1cccc(C(=O)OC)c1 + ClCl (chlorine) ⇌ C#CC(Cl)NS(=O)(=O)c1cccc(C(=O)OC)c1 + Cl (hydrogen chloride) | chlorination of a saturated carbon | -111.9 |
| C#CCNS(=O)(=O)c1cccc(C(C)(C)C)c1 + [H][H] (hydrogen) ⇌ C=CCNS(=O)(=O)c1cccc(C(C)(C)C)c1 | hydrogenation of the C#C bond to C=C | -175.9 |
| C#CCNS(=O)(=O)c1cccc(C(C)(C)C)c1 + ClCl (chlorine) ⇌ C#CCNS(=O)(=O)c1cccc(C(C)(C)CCl)c1 + Cl (hydrogen chloride) | chlorination of a saturated carbon | -119.2 |
| C#CCNS(=O)(=O)c1cccc(C(C)(C)C)c1 + ClCl (chlorine) ⇌ C#CC(Cl)NS(=O)(=O)c1cccc(C(C)(C)C)c1 + Cl (hydrogen chloride) | chlorination of a saturated carbon | -114.2 |
| C#CCNS(=O)(=O)c1cccc(C(C)(C)C)c1 + O[N+](=O)[O-] (nitric acid) ⇌ C#CCNS(=O)(=O)c1cccc(C(C)(C)C)c1[N+](=O)[O-] + O (water) | nitration of the aromatic ring with nitric acid | -83.9 |
| C#CCNS(=O)(=O)c1cccc(C(C)(C)C)c1 + ClCl (chlorine) ⇌ C#CCNS(=O)(=O)c1cccc(C(C)(C)C)c1Cl + Cl (hydrogen chloride) | chlorination of the aromatic ring | -92.4 |
| C#CCNS(=O)(=O)c1cccc(C(C)(C)C)c1 + O[N+](=O)[O-] (nitric acid) ⇌ C#CCNS(=O)(=O)c1ccc([N+](=O)[O-])c(C(C)(C)C)c1 + O (water) | nitration of the aromatic ring with nitric acid | -93.3 |
| C#CCNS(=O)(=O)c1cccc(C(C)(C)C)c1 + ClCl (chlorine) ⇌ C#CCNS(=O)(=O)c1ccc(Cl)c(C(C)(C)C)c1 + Cl (hydrogen chloride) | chlorination of the aromatic ring | -107.7 |
| C#CCNS(=O)(=O)c1cccc(C(C)(C)C)c1 + C (methane) ⇌ C#CCNS(=O)(=O)c1cccc(C)c1 + CC(C)C (isobutane) | exchange of groups with methane | 15.5 |
| C#CCNS(=O)(=O)c1cccc(C(C)=O)c1 + CO (methanol) ⇌ C#CCNS(=O)(=O)c1cccc(C(C)(O)OC)c1 | addition of methanol to the carbonyl group | -28.3 |
| C#CCNS(=O)(=O)c1cccc(C(C)=O)c1 + [H][H] (hydrogen) ⇌ C=CCNS(=O)(=O)c1cccc(C(C)=O)c1 | hydrogenation of the C#C bond to C=C | -175.7 |
| C#CCNS(=O)(=O)c1cccc(C(C)=O)c1 + C#N (hydrogen cyanide) ⇌ C#CCNS(=O)(=O)c1cccc(C(C)(O)C#N)c1 | addition of hydrogen cyanide to the carbonyl group | -25.8 |
| C#CCNS(=O)(=O)c1cccc(C(C)=O)c1 + ClCl (chlorine) ⇌ C#CCNS(=O)(=O)c1cc(Cl)cc(C(C)=O)c1 + Cl (hydrogen chloride) | chlorination of the aromatic ring | -117.7 |
| C#CCNS(=O)(=O)c1cccc(C(C)=O)c1 + C (methane) ⇌ C#CCNS(=O)(=O)c1cccc(C)c1 + CC=O (acetaldehyde) | exchange of groups with methane | 41.0 |
| C#CCNS(=O)(=O)c1cccc(C(C)=O)c1 + CN (methylamine) ⇌ C#CCNS(=O)(=O)c1cccc(C(C)=NC)c1 + O (water) | imine formation with methylamine | -2.2 |
| C#CCNS(=O)(=O)c1cccc(C(C)=O)c1 + C (methane) ⇌ C#CCNS(=O)(=O)c1cccc(C=O)c1 + CC (ethane) | exchange of groups with methane | 39.4 |
| C#CCNS(=O)(=O)c1cccc(C(C)=O)c1 + NO (hydroxylamine) ⇌ C#CCNS(=O)(=O)c1cccc(C(C)=NO)c1 + O (water) | oxime formation | -42.5 |
| C#CCNS(=O)(=O)c1cccc(C(C)C)c1 + ClCl (chlorine) ⇌ C#CCNS(=O)(=O)c1cccc(C(C)(C)Cl)c1 + Cl (hydrogen chloride) | chlorination of a saturated carbon | -130.2 |
| C#CCNS(=O)(=O)c1cccc(C(C)C)c1 + O[N+](=O)[O-] (nitric acid) ⇌ C#CCNS(=O)(=O)c1cccc(C(C)C)c1[N+](=O)[O-] + O (water) | nitration of the aromatic ring with nitric acid | -101.6 |
| C#CCNS(=O)(=O)c1cccc(C(C)C)c1 + ClCl (chlorine) ⇌ C#CCNS(=O)(=O)c1cc(Cl)cc(C(C)C)c1 + Cl (hydrogen chloride) | chlorination of the aromatic ring | -120.9 |
| C#CCNS(=O)(=O)c1cccc(C(C)C)c1 + [H][H] (hydrogen) ⇌ C=CCNS(=O)(=O)c1cccc(C(C)C)c1 | hydrogenation of the C#C bond to C=C | -175.8 |
| C#CCNS(=O)(=O)c1cccc(C(C)C)c1 + ClCl (chlorine) ⇌ C#CCNS(=O)(=O)c1cc(C(C)C)ccc1Cl + Cl (hydrogen chloride) | chlorination of the aromatic ring | -113.6 |
| C#CCNS(=O)(=O)c1cccc(C(C)C)c1 + O[N+](=O)[O-] (nitric acid) ⇌ C#CCNS(=O)(=O)c1ccc([N+](=O)[O-])c(C(C)C)c1 + O (water) | nitration of the aromatic ring with nitric acid | -110.1 |
| C#CCNS(=O)(=O)c1cccc(C(C)C)c1 + C (methane) ⇌ C#C (acetylene) + CCNS(=O)(=O)c1cccc(C(C)C)c1 | exchange of groups with methane | 17.5 |
| C#CCNS(=O)(=O)c1cccc(C(C)C)c1 + ClCl (chlorine) ⇌ C#CC(Cl)NS(=O)(=O)c1cccc(C(C)C)c1 + Cl (hydrogen chloride) | chlorination of a saturated carbon | -112.9 |